Geometry, computed (gas phase, Å, at the energy minimum)

37
C10H19Cl2N3O3
H 4.004 0.799 -0.547
C -1.920 0.156 0.280
H 0.757 1.539 3.169
H 0.772 -2.460 -1.663
C -1.971 2.011 -0.846
H -1.771 -1.545 2.374
H 2.430 -0.295 1.076
N 3.533 -0.091 -0.628
O 0.617 0.409 -1.284
N 0.004 1.181 1.465
H -2.561 -0.714 0.428
C -2.618 1.527 0.471
H 0.550 1.420 0.642
H -3.698 1.429 0.376
C 1.630 -1.820 -1.456
H -2.372 2.076 1.375
H -2.649 0.170 -1.756
H 2.353 -2.430 -0.906
C -1.278 -0.586 2.519
N 2.322 -0.003 0.116
H -0.511 -0.705 3.276
C 0.185 -1.170 0.515
O 2.123 -1.393 -2.695
Cl -0.488 1.001 -3.541
C -1.767 0.534 -1.226
H -2.015 0.138 2.866
Cl 1.036 -2.274 1.657
H -1.019 2.507 -0.661
H 4.142 -0.805 -0.244
H -0.498 -1.840 -0.009
C 1.212 -0.655 -0.528
O 1.027 0.955 2.457
C -0.544 0.107 -1.994
H 2.820 -0.759 -2.482
C -0.691 -0.086 1.202
H -0.578 -0.945 -2.275
H -2.568 2.616 -1.522
SMILES: C[C@]1(NO)[C@H]2CC[C@H]2[C@@H](Cl)O[C@@](CO)(NN)[C@H]1Cl